## Vibrations, computed (isolated molecules, harmonic)

### C=C[C@H]1CCC=C[C@H]1C#N, C9H11N

Vibrational wavenumbers, cm⁻¹: 72, 82, 132, 148, 222, 274, 326, 373, 412, 448, 478, 551, 632, 692, 710, 742, 817, 893, 910, 944, 973, 982, 996, 1006, 1026, 1072, 1077, 1113, 1163, 1183, 1230, 1264, 1290, 1313, 1315, 1331, 1355, 1379, 1392, 1423, 1467, 1482, 1502, 1694, 1706, 2285, 3021, 3029, 3040, 3057, 3072, 3095, 3142, 3152, 3164, 3188, 3237
Zero-point energy: 111.6 kcal/mol
Entropy at 298.15 K (vibrations below 60 cm^-1 counted as 60): 399.3 J/(mol K)
Rotational constants (GHz): 1.686, 1.242, 0.875

### C=C[C@H]1CCC=C[C@@H]1C#N, C9H11N

Vibrational wavenumbers, cm⁻¹: 62, 72, 143, 150, 231, 268, 316, 376, 400, 451, 486, 545, 581, 665, 692, 742, 862, 877, 914, 948, 976, 992, 1001, 1016, 1026, 1065, 1096, 1112, 1161, 1190, 1227, 1258, 1282, 1305, 1314, 1326, 1366, 1380, 1386, 1425, 1467, 1484, 1498, 1696, 1705, 2290, 3013, 3023, 3027, 3043, 3071, 3093, 3132, 3149, 3165, 3188, 3241
Zero-point energy: 111.5 kcal/mol
Entropy at 298.15 K (vibrations below 60 cm^-1 counted as 60): 401.7 J/(mol K)
Rotational constants (GHz): 1.757, 1.246, 0.786

### C#C/C(CC#N)=N\O, C5H4N2O

Vibrational wavenumbers, cm⁻¹: 49, 102, 149, 244, 289, 301, 358, 436, 444, 476, 617, 670, 672, 737, 776, 936, 943, 1040, 1219, 1278, 1337, 1409, 1464, 1666, 2167, 2305, 3069, 3132, 3459, 3832
Zero-point energy: 50.9 kcal/mol
Entropy at 298.15 K (vibrations below 60 cm^-1 counted as 60): 373.5 J/(mol K)
Rotational constants (GHz): 3.232, 1.457, 1.109

### C[C@H]1OCS[C@H]2NCN([C@@H](N)OC(F)(F)F)[C@@H]12, C8H14F3N3O2S

Vibrational wavenumbers, cm⁻¹: 37, 41, 51, 81, 97, 152, 169, 180, 206, 219, 246, 264, 291, 308, 328, 375, 402, 421, 430, 465, 498, 532, 549, 609, 628, 641, 656, 706, 716, 730, 809, 827, 839, 881, 898, 918, 954, 970, 973, 993, 1024, 1052, 1087, 1106, 1115, 1145, 1157, 1162, 1176, 1188, 1205, 1244, 1258, 1264, 1277, 1285, 1300, 1334, 1343, 1355, 1366, 1381, 1394, 1405, 1417, 1418, 1472, 1493, 1500, 1511, 1514, 1534, 1648, 3014, 3020, 3034, 3044, 3051, 3069, 3095, 3108, 3123, 3137, 3138, 3520, 3521, 3614
Zero-point energy: 154.0 kcal/mol
Entropy at 298.15 K (vibrations below 60 cm^-1 counted as 60): 530.8 J/(mol K)
Rotational constants (GHz): 0.836, 0.253, 0.224

### Cc1ccccc1C(=O)O[C@H]1CO[C@H](F)C[C@H]2CCCCC[C@H]2C1, C20H27FO3

Vibrational wavenumbers, cm⁻¹: 15, 26, 37, 56, 63, 92, 115, 138, 140, 162, 167, 199, 217, 226, 244, 258, 268, 271, 306, 327, 336, 377, 384, 394, 409, 420, 424, 451, 456, 492, 509, 518, 534, 562, 580, 617, 676, 706, 710, 749, 760, 799, 802, 816, 836, 857, 862, 866, 889, 897, 906, 919, 933, 976, 977, 989, 1006, 1010, 1017, 1019, 1045, 1053, 1064, 1072, 1086, 1093, 1100, 1110, 1115, 1129, 1150, 1160, 1167, 1174, 1180, 1191, 1209, 1227, 1231, 1243, 1252, 1260, 1285, 1291, 1302, 1310, 1314, 1326, 1328, 1331, 1350, 1363, 1373, 1375, 1379, 1383, 1394, 1398, 1402, 1411, 1413, 1420, 1423, 1425, 1438, 1471, 1476, 1488, 1489, 1492, 1494, 1499, 1501, 1504, 1512, 1525, 1527, 1624, 1651, 1770, 3001, 3010, 3014, 3016, 3020, 3026, 3029, 3034, 3038, 3046, 3049, 3053, 3061, 3062, 3065, 3072, 3074, 3076, 3084, 3085, 3100, 3129, 3134, 3178, 3192, 3205, 3222
Zero-point energy: 278.2 kcal/mol
Entropy at 298.15 K (vibrations below 60 cm^-1 counted as 60): 636.4 J/(mol K)
Rotational constants (GHz): 0.427, 0.109, 0.100

### Cc1ccccc1C(=O)O[C@H]1CO[C@H](F)C[C@@H]2CCCCC[C@H]2C1, C20H27FO3

Vibrational wavenumbers, cm⁻¹: 14, 26, 30, 53, 62, 88, 120, 133, 139, 154, 177, 184, 205, 219, 229, 251, 274, 290, 299, 322, 336, 388, 390, 398, 422, 434, 443, 472, 490, 505, 514, 532, 536, 564, 606, 623, 646, 682, 707, 750, 777, 800, 818, 822, 842, 853, 861, 876, 877, 890, 900, 939, 948, 958, 979, 985, 1001, 1008, 1019, 1024, 1034, 1053, 1064, 1066, 1073, 1080, 1089, 1102, 1109, 1125, 1142, 1148, 1154, 1169, 1180, 1194, 1206, 1219, 1231, 1237, 1257, 1265, 1286, 1288, 1295, 1304, 1311, 1315, 1320, 1331, 1349, 1360, 1364, 1372, 1382, 1391, 1393, 1396, 1400, 1402, 1410, 1412, 1424, 1428, 1439, 1471, 1485, 1487, 1488, 1489, 1493, 1499, 1502, 1506, 1515, 1520, 1527, 1623, 1651, 1764, 2983, 3008, 3010, 3015, 3021, 3023, 3032, 3049, 3052, 3061, 3062, 3064, 3065, 3069, 3072, 3074, 3075, 3084, 3102, 3114, 3124, 3129, 3132, 3177, 3192, 3205, 3224
Zero-point energy: 278.3 kcal/mol
Entropy at 298.15 K (vibrations below 60 cm^-1 counted as 60): 636.6 J/(mol K)
Rotational constants (GHz): 0.427, 0.115, 0.095